Conformers, computed (isolated molecules, atoms numbered as in the SMILES, hydrogens last, from a machine-learned potential, ±0.4 kJ/mol):

**C=C(CO/C=C/OC(C)=O)c1ccc(Cl)cc1**

{"conformer": "1", "shape": "C1-C2-C3-O4 4°; C2-C3-O4-C5 -179°; C3-O4-C5-C6 -1°; C5-C6-O7-C8 -177°; C6-O7-C8-C9 -179°", "delta_e_kj_per_mol": 0.0}
{"conformer": "2", "shape": "C1-C2-C3-O4 13°; C2-C3-O4-C5 81°; C3-O4-C5-C6 -7°; C5-C6-O7-C8 -170°; C6-O7-C8-C9 -179°", "delta_e_kj_per_mol": 1.5}
{"conformer": "3", "shape": "C1-C2-C3-O4 14°; C2-C3-O4-C5 78°; C3-O4-C5-C6 -7°; C5-C6-O7-C8 166°; C6-O7-C8-C9 178°", "delta_e_kj_per_mol": 2.2}
{"conformer": "4", "shape": "C1-C2-C3-O4 133°; C2-C3-O4-C5 -63°; C3-O4-C5-C6 131°; C5-C6-O7-C8 174°; C6-O7-C8-C9 -180°", "delta_e_kj_per_mol": 3.9}
{"conformer": "5", "shape": "C1-C2-C3-O4 106°; C2-C3-O4-C5 -69°; C3-O4-C5-C6 142°; C5-C6-O7-C8 175°; C6-O7-C8-C9 179°", "delta_e_kj_per_mol": 4.4}

**N[C@@H](CCl)C(=O)NCC1CC1**

{"conformer": "1", "shape": "H12-N1-C2-C3 70°; N1-C2-C3-Cl4 -61°; N1-C2-C5-O6 -161°; C2-C5-N7-C8 179°; C5-N7-C8-C9 96°", "delta_e_kj_per_mol": 0.0}
{"conformer": "2", "shape": "H12-N1-C2-C3 76°; N1-C2-C3-Cl4 57°; N1-C2-C5-O6 -170°; C2-C5-N7-C8 178°; C5-N7-C8-C9 157°", "delta_e_kj_per_mol": 0.8}
{"conformer": "3", "shape": "H12-N1-C2-C3 70°; N1-C2-C3-Cl4 -61°; N1-C2-C5-O6 -164°; C2-C5-N7-C8 177°; C5-N7-C8-C9 147°", "delta_e_kj_per_mol": 1.5}
{"conformer": "4", "shape": "H12-N1-C2-C3 161°; N1-C2-C3-Cl4 -64°; N1-C2-C5-O6 168°; C2-C5-N7-C8 -176°; C5-N7-C8-C9 98°; hydrogen bond N7-H···N1 2.14 Å", "delta_e_kj_per_mol": 2.7}
{"conformer": "5", "shape": "H12-N1-C2-C3 161°; N1-C2-C3-Cl4 -64°; N1-C2-C5-O6 165°; C2-C5-N7-C8 -178°; C5-N7-C8-C9 -101°; hydrogen bond N7-H···N1 2.15 Å", "delta_e_kj_per_mol": 3.6}

**CSc1cc2ccc(C(C)(C)C)cc2o1**

{"conformer": "1", "shape": "C1-S2-C3-C4 0°; C7-C8-C9-C10 -179°", "delta_e_kj_per_mol": 0.0}
{"conformer": "2", "shape": "C1-S2-C3-C4 180°; C7-C8-C9-C10 180°", "delta_e_kj_per_mol": 4.2}

**C[C@@H]1CCC[C@@H](CO)O1**

{"conformer": "1", "shape": "C5-C6-C7-O8 -180°; C6-C7-O8-H23 -50°; C1 on C2 axial; C7 on C6 equatorial", "delta_e_kj_per_mol": 0.0}
{"conformer": "2", "shape": "C5-C6-C7-O8 -63°; C6-C7-O8-H23 -66°; C1 on C2 equatorial; C7 on C6 axial", "delta_e_kj_per_mol": 10.7}
{"conformer": "3", "shape": "C5-C6-C7-O8 -63°; C6-C7-O8-H23 -179°; C1 on C2 axial; C7 on C6 equatorial", "delta_e_kj_per_mol": 10.9}
{"conformer": "4", "shape": "C5-C6-C7-O8 -63°; C6-C7-O8-H23 -72°; C1 on C2 axial; C7 on C6 equatorial", "delta_e_kj_per_mol": 11.3}
{"conformer": "5", "shape": "C5-C6-C7-O8 179°; C6-C7-O8-H23 -42°; hydrogen bond O8-H···O9 2.24 Å", "delta_e_kj_per_mol": 12.5}

**CC(C)C[C@@H](O)c1cc(N[C@@H](c2nnno2)C(F)F)c[nH]1**

{"conformer": "1", "shape": "C1-C2-C4-C5 -178°; C2-C4-C5-O6 54°; C4-C5-O6-H32 62°; C4-C5-C7-C8 13°; C8-C9-N10-C11 72°", "delta_e_kj_per_mol": 0.0}
{"conformer": "2", "shape": "C1-C2-C4-C5 60°; C2-C4-C5-O6 58°; C4-C5-O6-H32 -179°; C4-C5-C7-C8 103°; C8-C9-N10-C11 160°", "delta_e_kj_per_mol": 6.6}
{"conformer": "3", "shape": "C1-C2-C4-C5 -60°; C2-C4-C5-O6 -179°; C4-C5-O6-H32 -46°; C4-C5-C7-C8 91°; C8-C9-N10-C11 -63°", "delta_e_kj_per_mol": 7.2}
{"conformer": "4", "shape": "C1-C2-C4-C5 -73°; C2-C4-C5-O6 67°; C4-C5-O6-H32 56°; C4-C5-C7-C8 20°; C8-C9-N10-C11 -125°", "delta_e_kj_per_mol": 7.3}
{"conformer": "5", "shape": "C1-C2-C4-C5 -179°; C2-C4-C5-O6 60°; C4-C5-O6-H32 -54°; C4-C5-C7-C8 63°; C8-C9-N10-C11 160°", "delta_e_kj_per_mol": 9.0}

**COC(=O)[C@@H]1[C@@H](NCOc2ccncn2)C[C@@H](P(C)C)N1C(=O)O**

{"conformer": "1", "shape": "C1-O2-C3-O4 -3°; O2-C3-C5-C6 105°; C5-C6-N7-C8 -69°; C6-N7-C8-O9 67°; N7-C8-O9-C10 67°", "delta_e_kj_per_mol": 0.0}
{"conformer": "2", "shape": "C1-O2-C3-O4 -3°; O2-C3-C5-C6 93°; C5-C6-N7-C8 -91°; C6-N7-C8-O9 -66°; N7-C8-O9-C10 175°", "delta_e_kj_per_mol": 0.7}
{"conformer": "3", "shape": "C1-O2-C3-O4 3°; O2-C3-C5-C6 -94°; C5-C6-N7-C8 -171°; C6-N7-C8-O9 54°; N7-C8-O9-C10 70°", "delta_e_kj_per_mol": 3.6}
{"conformer": "4", "shape": "C1-O2-C3-O4 0°; O2-C3-C5-C6 -88°; C5-C6-N7-C8 -63°; C6-N7-C8-O9 -156°; N7-C8-O9-C10 179°", "delta_e_kj_per_mol": 4.5}
{"conformer": "5", "shape": "C1-O2-C3-O4 -1°; O2-C3-C5-C6 -86°; C5-C6-N7-C8 -176°; C6-N7-C8-O9 61°; N7-C8-O9-C10 -177°", "delta_e_kj_per_mol": 7.2}